## Reaction energies (calculated, gas phase, 298.15 K, ±0.7 kcal/mol)

reaction,heat of reaction (kcal/mol),Gibbs energy of reaction (kcal/mol)
Cc1ccnc(-c2ccccc2)c1 + O[N+](=O)[O-] -> Cc1cc(-c2ccccc2)ncc1[N+](=O)[O-] + O,-27.4,-25.2
Cc1ccnc(-c2ccccc2)c1 + ClCl -> Cc1ccnc(-c2cccc(Cl)c2)c1 + Cl,-29.6,-29.0
Cc1ccnc(-c2ccccc2)c1 + ClCl -> ClCc1ccnc(-c2ccccc2)c1 + Cl,-26.0,-24.9
Cc1ccnc(-c2ccccc2)c1 + ClCl -> Cc1ccnc(-c2ccccc2Cl)c1 + Cl,-27.2,-26.5
Cc1ccnc(C#N)c1 + ClCl -> Cc1ccnc(C#N)c1Cl + Cl,-27.4,-26.3
Cc1ccnc(C#N)c1 + ClCl -> N#Cc1cc(CCl)ccn1 + Cl,-25.0,-24.0
Cc1ccnc(C#N)c1 + O[N+](=O)[O-] -> Cc1cc(C#N)nc([N+](=O)[O-])c1 + O,-26.4,-25.1
Cc1ccnc(C#N)c1 + ClCl -> Cc1cc(Cl)nc(C#N)c1 + Cl,-29.7,-29.2
Cc1ccnc(C(C)(C)C)c1 + ClCl -> CC(C)(C)c1cc(CCl)ccn1 + Cl,-26.2,-25.2
Cc1ccnc(C(C)(C)C)c1 + O[N+](=O)[O-] -> Cc1ccnc(C(C)(C)C)c1[N+](=O)[O-] + O,-22.9,-20.9
Cc1ccnc(C(C)(C)C)c1 + ClCl -> Cc1ccnc(C(C)(C)CCl)c1 + Cl,-29.5,-28.8
Cc1ccnc(C(C)(C)C)c1 + C -> CC + Cc1ccnc(C(C)C)c1,4.2,2.5
Cc1ccnc(C(N)=O)c1 + ClCl -> Cc1ccnc(C(N)=O)c1Cl + Cl,-23.0,-21.6
Cc1ccnc(C(N)=O)c1 + ClCl -> NC(=O)c1cc(CCl)ccn1 + Cl,-25.6,-24.5
Cc1ccnc(C(N)=O)c1 + O[N+](=O)[O-] -> Cc1cc(C(N)=O)ncc1[N+](=O)[O-] + O,-25.9,-23.8
Cc1ccnc(C2CC2)c1 + ClCl -> Cc1cc(C2CC2)ncc1Cl + Cl,-29.6,-28.4
Cc1ccnc(C2CC2)c1 + O[N+](=O)[O-] -> Cc1ccnc(C2CC2)c1[N+](=O)[O-] + O,-27.7,-25.8
Cc1ccnc(C2CC2)c1 + O[N+](=O)[O-] -> Cc1cc(C2CC2)nc([N+](=O)[O-])c1 + O,-31.9,-30.5
Cc1ccnc(C2CC2)c1 + ClCl -> ClCc1ccnc(C2CC2)c1 + Cl,-26.2,-25.2
Cc1ccnc(CN)c1 + O[N+](=O)[O-] -> Cc1ccnc(CN)c1[N+](=O)[O-] + O,-26.4,-24.1
Cc1ccnc(CN)c1 + ClCl -> Cc1cc(Cl)nc(CN)c1 + Cl,-30.7,-30.5
Cc1ccnc(CN)c1 + O[N+](=O)[O-] -> Cc1cc(CN)ncc1[N+](=O)[O-] + O,-27.4,-25.3
Cc1ccnc(CO)c1 -> Cc1ccnc(C=O)c1 + [H][H],17.4,8.8
Cc1ccnc(CO)c1 + O[N+](=O)[O-] -> Cc1ccnc(CO)c1[N+](=O)[O-] + O,-25.3,-23.0
Cc1ccnc(CO)c1 + O[N+](=O)[O-] -> Cc1cc(CO)ncc1[N+](=O)[O-] + O,-26.4,-24.4
Cc1ccnc(F)c1 + O[N+](=O)[O-] -> Cc1cc(F)ncc1[N+](=O)[O-] + O,-26.0,-23.9
Cc1ccnc(F)c1 + O[N+](=O)[O-] -> Cc1ccnc(F)c1[N+](=O)[O-] + O,-21.8,-20.0
Cc1ccnc(F)c1 + ClCl -> Cc1ccnc(F)c1Cl + Cl,-26.9,-25.8
Cc1ccnc(F)c1 + ClCl -> Fc1cc(CCl)ccn1 + Cl,-25.4,-24.5
Cc1ccnc(N(C)C)c1 + ClCl -> Cc1cc(N(C)C)ncc1Cl + Cl,-29.4,-28.4
Cc1ccnc(N(C)C)c1 + O[N+](=O)[O-] -> Cc1ccnc(N(C)C)c1[N+](=O)[O-] + O,-24.1,-21.6
Cc1ccnc(N(C)C)c1 + O[N+](=O)[O-] -> Cc1cc(N(C)C)nc([N+](=O)[O-])c1 + O,-31.1,-29.9
Cc1ccnc(N(C)C)c1 + ClCl -> Cc1ccnc(N(C)CCl)c1 + Cl,-33.3,-32.2
Cc1ccnc(N)c1 + ClCl -> Cc1cc(N)ncc1Cl + Cl,-29.2,-28.1
Cc1ccnc(N)c1 + ClCl -> Cc1cc(N)nc(Cl)c1 + Cl,-31.3,-30.9
Cc1ccnc(N)c1 + ClCl -> Nc1cc(CCl)ccn1 + Cl,-26.2,-25.3
Cc1ccnc(N)c1 + O[N+](=O)[O-] -> Cc1cc(N)ncc1[N+](=O)[O-] + O,-29.0,-26.9